Isomers, calculated (gas phase, 298.15 K):

C6H11BO3 (±0.009 eV):

isomer: relative enthalpy (eV)
OB(O)/C=C\OCC1CC1: 0.000
OB(O)/C=C/OCC1CC1: 0.020

C8H13BF2O2 (±0.01 eV):

C=C[C@H](C[C@@H](C=C)C(F)F)B(O)O: 0.000
C=C[C@@H](C[C@@H](C=C)B(O)O)C(F)F: 0.103

C10H11NO (±0.02 eV):

CC(=O)[C@H]1Cc2cccnc2C1: 0.000
CC(C)c1ccc2ncoc2c1: 0.020
CC(=O)[C@H]1Cc2ccccc2N1: 0.036
Cc1cc(C#N)cc(CCO)c1: 0.232
CC(=O)Nc1cccc2c1CC2: 0.563
C#Cc1ccc(CN)cc1CO: 1.950

C5H11OPS (±0.008 eV):

CP(C)/C=C/[S@](C)=O: 0.000
CP(C)/C=C\[S@](C)=O: 0.144

C11H13F3OS (±0.011 eV):

FC(F)(F)O[C@@H]1CC[C@@H](c2cccs2)CC1: 0.000
FC(F)(F)O[C@@H]1CC[C@H](c2cccs2)CC1: 0.011

C12H18O3 (±0.011 eV):

C=C[C@H](CC(=O)O)OC/C=C/C1CCC1: 0.000
C=C[C@H](CC(=O)O)OC/C=C\C1CCC1: 0.101